Calculated positions (Å), molecules relaxed and distorted. Atoms in the order of the SMILES, hydrogens last

O=C[C@@H](C[SiH3])c1ccc(C(F)(F)F)cc1

0.520 eV higher:
atom x y z
O1 1.209 1.347 -3.393
C2 0.633 0.385 -2.898
C3 1.127 -0.242 -1.600
C4 2.406 0.342 -1.047
Si5 3.037 -0.449 0.506
C6 -0.035 -0.125 -0.570
C7 -0.556 -1.301 0.020
C8 -1.582 -1.221 0.941
C9 -2.074 0.026 1.278
C10 -3.187 0.140 2.313
F11 -3.079 1.293 3.031
F12 -3.164 -0.880 3.138
F13 -4.371 0.161 1.673
C14 -1.582 1.239 0.711
C15 -0.555 1.086 -0.300
H16 -0.279 -0.003 -3.360
H17 1.229 -1.299 -1.844
H18 2.259 1.442 -0.876
H19 3.183 0.297 -1.828
H20 4.378 0.011 0.796
H21 2.163 -0.126 1.667
H22 3.055 -1.923 0.298
H23 -0.109 -2.235 -0.251
H24 -1.927 -2.134 1.458
H25 -1.922 2.147 0.964
H26 -0.183 1.980 -0.749

Relaxed:
atom x y z
O1 1.198 1.378 -3.394
C2 0.652 0.427 -2.895
C3 1.097 -0.236 -1.605
C4 2.399 0.361 -1.069
Si5 3.025 -0.454 0.499
C6 -0.038 -0.153 -0.608
C7 -0.550 -1.297 0.000
C8 -1.557 -1.204 0.954
C9 -2.060 0.042 1.300
C10 -3.176 0.150 2.297
F11 -3.095 1.276 3.014
F12 -3.180 -0.873 3.157
F13 -4.375 0.159 1.696
C14 -1.569 1.194 0.692
C15 -0.563 1.092 -0.257
H16 -0.248 -0.017 -3.358
H17 1.244 -1.294 -1.847
H18 2.261 1.430 -0.892
H19 3.169 0.288 -1.841
H20 4.391 0.019 0.795
H21 2.149 -0.152 1.647
H22 3.055 -1.921 0.307
H23 -0.148 -2.267 -0.262
H24 -1.940 -2.094 1.430
H25 -1.966 2.160 0.966
H26 -0.177 1.989 -0.725

CC#CC(CBr)(OC)OC

Relaxed:
atom x y z
C1 -2.552 -2.495 -0.821
C2 -1.598 -1.436 -0.511
C3 -0.799 -0.564 -0.278
C4 0.132 0.533 0.027
C5 -0.527 1.894 -0.204
Br6 -0.931 2.211 -2.063
O7 1.266 0.307 -0.763
C8 2.265 1.313 -0.673
O9 0.453 0.590 1.396
C10 1.002 -0.612 1.921
H11 -2.765 -3.094 0.062
H12 -3.487 -2.071 -1.181
H13 -2.154 -3.150 -1.593
H14 0.134 2.688 0.127
H15 -1.461 1.937 0.343
H16 2.506 1.541 0.365
H17 3.141 0.909 -1.169
H18 1.954 2.223 -1.190
H19 0.270 -1.420 1.880
H20 1.894 -0.907 1.370
H21 1.257 -0.398 2.954

0.257 eV higher:
atom x y z
C1 -2.552 -2.495 -0.821
C2 -1.598 -1.436 -0.511
C3 -0.799 -0.564 -0.278
C4 0.132 0.533 0.027
C5 -0.527 1.894 -0.204
Br6 -0.931 2.211 -2.063
O7 1.266 0.307 -0.763
C8 2.335 1.281 -0.714
O9 0.453 0.590 1.396
C10 1.002 -0.612 1.921
H11 -2.765 -3.094 0.062
H12 -3.487 -2.071 -1.181
H13 -2.154 -3.150 -1.593
H14 0.134 2.688 0.127
H15 -1.461 1.937 0.343
H16 2.506 1.541 0.365
H17 3.141 0.909 -1.169
H18 1.954 2.223 -1.190
H19 0.270 -1.420 1.880
H20 1.894 -0.907 1.370
H21 1.257 -0.398 2.954

Nc1ccc([C@@](N)(O)Cc2cccs2)cc1

0.760 eV higher:
atom x y z
N1 4.147 -0.946 0.291
C2 2.749 -1.028 0.214
C3 2.132 -1.356 -1.012
C4 0.704 -1.386 -1.024
C5 -0.047 -1.082 0.050
C6 -1.568 -1.010 -0.094
N7 -2.013 -2.220 -0.704
O8 -2.149 -0.873 1.188
C9 -1.977 0.111 -1.008
C10 -1.632 1.467 -0.451
C11 -0.392 2.153 -0.578
C12 -0.404 3.401 0.083
C13 -1.557 3.619 0.717
S14 -2.754 2.409 0.494
C15 0.543 -0.717 1.268
C16 1.985 -0.711 1.272
H17 4.553 -1.069 1.187
H18 4.621 -1.553 -0.363
H19 2.711 -1.626 -1.841
H20 0.249 -1.671 -1.997
H21 -1.719 -3.065 -0.148
H22 -3.006 -2.302 -0.688
H23 -2.079 0.013 1.470
H24 -3.093 0.053 -1.126
H25 -1.516 -0.026 -1.993
H26 0.444 1.728 -1.140
H27 0.451 4.019 0.193
H28 -1.823 4.537 1.336
H29 -0.025 -0.459 2.093
H30 2.457 -0.398 2.222

Relaxed:
atom x y z
N1 4.154 -0.947 0.262
C2 2.761 -1.026 0.204
C3 2.117 -1.382 -0.983
C4 0.732 -1.401 -1.055
C5 -0.053 -1.066 0.050
C6 -1.564 -1.024 -0.081
N7 -2.019 -2.247 -0.688
O8 -2.194 -0.879 1.189
C9 -1.999 0.139 -1.000
C10 -1.623 1.484 -0.468
C11 -0.419 2.128 -0.571
C12 -0.387 3.369 0.123
C13 -1.566 3.648 0.751
S14 -2.718 2.408 0.492
C15 0.593 -0.718 1.231
C16 1.981 -0.696 1.311
H17 4.533 -1.054 1.188
H18 4.628 -1.546 -0.394
H19 2.707 -1.644 -1.853
H20 0.249 -1.691 -1.978
H21 -1.698 -3.033 -0.138
H22 -3.032 -2.264 -0.681
H23 -2.104 0.036 1.477
H24 -3.080 0.067 -1.134
H25 -1.534 -0.012 -1.974
H26 0.417 1.713 -1.115
H27 0.472 4.021 0.155
H28 -1.822 4.515 1.335
H29 0.012 -0.472 2.107
H30 2.462 -0.420 2.240

CC[SiH2]OC

Relaxed:
atom x y z
C1 -0.379 0.871 2.001
C2 -1.078 -0.233 1.203
Si3 -0.649 -0.224 -0.600
O4 0.973 -0.442 -0.714
C5 1.634 -0.458 -1.964
H6 -0.638 1.858 1.619
H7 -0.661 0.839 3.053
H8 0.703 0.769 1.940
H9 -2.165 -0.137 1.290
H10 -0.825 -1.214 1.610
H11 -1.021 1.065 -1.231
H12 -1.355 -1.302 -1.332
H13 2.696 -0.609 -1.785
H14 1.266 -1.271 -2.594
H15 1.498 0.486 -2.495

1.186 eV higher:
atom x y z
C1 -0.436 0.864 1.995
C2 -1.048 -0.208 1.221
Si3 -0.646 -0.292 -0.587
O4 1.032 -0.428 -0.752
C5 1.630 -0.529 -1.939
H6 -0.610 1.936 1.594
H7 -0.694 0.858 3.065
H8 0.677 0.741 1.909
H9 -2.209 -0.156 1.224
H10 -0.740 -1.234 1.703
H11 -0.999 1.119 -1.212
H12 -1.320 -1.258 -1.380
H13 2.671 -0.596 -1.814
H14 1.290 -1.250 -2.493
H15 1.455 0.509 -2.534